**Computed conformers (isolated molecules, atoms numbered as in the SMILES, hydrogens last, machine-learned potential, ±0.4 kJ/mol)**

FN1CCN(Cc2ccccc2)CC1

conformer: shape, relative energy (kJ/mol)
- 1: C4-N5-C6-C7 -173°; N5-C6-C7-C8 51°; F1 on N2 equatorial; C6 on N5 equatorial, 0.00
- 2: C4-N5-C6-C7 -173°; N5-C6-C7-C8 -123°; F1 on N2 axial; C6 on N5 equatorial, 3.49
- 3: C4-N5-C6-C7 -63°; N5-C6-C7-C8 90°; F1 on N2 equatorial; C6 on N5 equatorial, 5.37

Cc1ccc([C@@H](O)C(=O)COC(F)(F)F)cc1

- 1: C4-C5-C6-O7 134°; C5-C6-O7-H24 116°; C5-C6-C8-O9 -115°; C6-C8-C10-O11 32°; C8-C10-O11-C12 -168°; hydrogen bond O7-H···O9 2.00 Å, 0.00
- 2: C4-C5-C6-O7 136°; C5-C6-O7-H24 131°; C5-C6-C8-O9 -129°; C6-C8-C10-O11 166°; C8-C10-O11-C12 173°; hydrogen bond O7-H···O9 2.00 Å, 5.26
- 3: C4-C5-C6-O7 -48°; C5-C6-O7-H24 132°; C5-C6-C8-O9 -130°; C6-C8-C10-O11 166°; C8-C10-O11-C12 173°; hydrogen bond O7-H···O9 2.01 Å, 5.43
- 4: C4-C5-C6-O7 -49°; C5-C6-O7-H24 127°; C5-C6-C8-O9 -125°; C6-C8-C10-O11 173°; C8-C10-O11-C12 99°; hydrogen bond O7-H···O9 1.99 Å, 5.52

CC(C)(C)/N=C/C=C/CCl

- 1: C1-C2-N5-C6 62°; N5-C6-C7-C8 -179°; C7-C8-C9-Cl10 120°, 0.00
- 2: C1-C2-N5-C6 -179°; N5-C6-C7-C8 -180°; C7-C8-C9-Cl10 0°, 3.59
- 3: C1-C2-N5-C6 180°; N5-C6-C7-C8 1°; C7-C8-C9-Cl10 0°, 12.10

CC(C)(C)/N=C/C=C\CCl

- 1: C1-C2-N5-C6 -64°; N5-C6-C7-C8 180°; C7-C8-C9-Cl10 108°, 0.00
- 2: C1-C2-N5-C6 61°; N5-C6-C7-C8 21°; C7-C8-C9-Cl10 147°, 3.72

CC(C)(C)/N=C\C=C/CCl

- 1: C1-C2-N5-C6 66°; N5-C6-C7-C8 172°; C7-C8-C9-Cl10 117°, 0.00
- 2: C1-C2-N5-C6 -63°; N5-C6-C7-C8 179°; C7-C8-C9-Cl10 121°, 0.08

N#CC(=O)c1cc(C[C@@H]2CCSN2)ncc1NN

- 1: C2-C3-C5-C6 -1°; C6-C7-C8-C9 -94°; C7-C8-C9-C10 180°; C15-C16-N17-N18 6°; C16-N17-N18-H30 -66°; hydrogen bond N17-H···O4 1.95 Å, 0.00
- 2: C2-C3-C5-C6 0°; C6-C7-C8-C9 -119°; C7-C8-C9-C10 49°; C15-C16-N17-N18 0°; C16-N17-N18-H30 -59°; hydrogen bond N13-H···N14 2.22 Å; hydrogen bond N17-H···O4 1.95 Å, 1.01
- 3: C2-C3-C5-C6 0°; C6-C7-C8-C9 -92°; C7-C8-C9-C10 -63°; C15-C16-N17-N18 -5°; C16-N17-N18-H30 -116°; hydrogen bond N17-H···O4 1.92 Å, 1.07
- 4: C2-C3-C5-C6 1°; C6-C7-C8-C9 81°; C7-C8-C9-C10 176°; C15-C16-N17-N18 7°; C16-N17-N18-H30 112°; hydrogen bond N17-H···O4 1.92 Å, 1.80
- 5: C2-C3-C5-C6 -1°; C6-C7-C8-C9 -90°; C7-C8-C9-C10 -63°; C15-C16-N17-N18 -3°; C16-N17-N18-H30 -56°; hydrogen bond N17-H···O4 1.95 Å, 4.19